Bond dissociation enthalpies (computed, isolated molecules, 298.15 K, ±0.02 eV)

C1CC2NCC2CN1

| bond | radicals formed | bond dissociation enthalpy (eV) |
| --- | --- | --- |
| C-H | [CH]1NCCC2NCC12 + hydrogen atom, [H] | 3.861 |
| C-H | [CH]1CC2NCC2CN1 + hydrogen atom, [H] | 3.908 |
| C-H | C1C[C]2NCC2CN1 + hydrogen atom, [H] | 3.983 |
| N-H | C1CC2NCC2C[N]1 + hydrogen atom, [H] | 4.037 |
| C-H | [CH]1NC2CCNCC12 + hydrogen atom, [H] | 4.041 |
| N-H | C1CC2[N]CC2CN1 + hydrogen atom, [H] | 4.047 |
| C-H | [CH]1CNCC2CNC12 + hydrogen atom, [H] | 4.222 |
| C-H | C1CC2NC[C]2CN1 + hydrogen atom, [H] | 4.322 |

C1CC2NCNC2N1

| bond | radicals formed | bond dissociation enthalpy (eV) |
| --- | --- | --- |
| C-H | [CH]1CC2NCNC2N1 + hydrogen atom, [H] | 3.943 |
| C-H | [CH]1NC2CCNC2N1 + hydrogen atom, [H] | 4.006 |
| N-H | C1CC2[N]CNC2N1 + hydrogen atom, [H] | 4.069 |
| N-H | C1[N]C2NCCC2N1 + hydrogen atom, [H] | 4.074 |
| C-H | C1CC2NCN[C]2N1 + hydrogen atom, [H] | 4.078 |
| N-H | C1CC2NCNC2[N]1 + hydrogen atom, [H] | 4.119 |
| C-H | C1C[C]2NCNC2N1 + hydrogen atom, [H] | 4.143 |
| C-H | [CH]1CNC2NCNC12 + hydrogen atom, [H] | 4.295 |

C1CC2NCOC2C1

| bond | radicals formed | bond dissociation enthalpy (eV) |
| --- | --- | --- |
| N-H | C1CC2[N]COC2C1 + hydrogen atom, [H] | 4.070 |
| C-H | [CH]1NC2CCCC2O1 + hydrogen atom, [H] | 4.118 |
| C-H | C1C[C]2NCOC2C1 + hydrogen atom, [H] | 4.208 |
| C-H | C1C[C]2OCNC2C1 + hydrogen atom, [H] | 4.219 |
| C-H | [CH]1CCC2OCNC12 + hydrogen atom, [H] | 4.300 |
| C-H | [CH]1CC2NCOC2C1 + hydrogen atom, [H] | 4.303 |
| C-H | [CH]1CCC2NCOC12 + hydrogen atom, [H] | 4.324 |

C1CC2NCOC2CO1

| bond | radicals formed | bond dissociation enthalpy (eV) |
| --- | --- | --- |
| N-H | C1CC2[N]COC2CO1 + hydrogen atom, [H] | 4.027 |
| C-H | [CH]1NC2CCOCC2O1 + hydrogen atom, [H] | 4.063 |
| C-H | C1CC2NCO[C]2CO1 + hydrogen atom, [H] | 4.064 |
| C-H | C1C[C]2NCOC2CO1 + hydrogen atom, [H] | 4.098 |
| C-H | [CH]1OCCC2NCOC12 + hydrogen atom, [H] | 4.111 |
| C-H | [CH]1CC2NCOC2CO1 + hydrogen atom, [H] | 4.171 |
| C-H | [CH]1COCC2OCNC12 + hydrogen atom, [H] | 4.311 |

C1CC2NCOC2N1

| bond | radicals formed | bond dissociation enthalpy (eV) |
| --- | --- | --- |
| C-H | [CH]1CC2NCOC2N1 + hydrogen atom, [H] | 3.938 |
| N-H | C1CC2[N]COC2N1 + hydrogen atom, [H] | 4.035 |
| C-H | [CH]1NC2CCNC2O1 + hydrogen atom, [H] | 4.128 |
| C-H | C1CC2NCO[C]2N1 + hydrogen atom, [H] | 4.181 |
| N-H | C1CC2NCOC2[N]1 + hydrogen atom, [H] | 4.237 |
| C-H | C1C[C]2NCOC2N1 + hydrogen atom, [H] | 4.285 |
| C-H | [CH]1CNC2OCNC12 + hydrogen atom, [H] | 4.322 |

C1CC2NCSC2S1

| bond | radicals formed | bond dissociation enthalpy (eV) |
| --- | --- | --- |
| C-H | C1CC2NCS[C]2S1 + hydrogen atom, [H] | 3.872 |
| C-H | [CH]1CC2NCSC2S1 + hydrogen atom, [H] | 3.923 |
| C-H | [CH]1NC2CCSC2S1 + hydrogen atom, [H] | 3.954 |
| N-H | C1CC2[N]CSC2S1 + hydrogen atom, [H] | 4.047 |
| C-H | C1C[C]2NCSC2S1 + hydrogen atom, [H] | 4.054 |
| C-H | [CH]1CSC2SCNC12 + hydrogen atom, [H] | 4.250 |